Calculated bond dissociation enthalpies (gas phase, 298.15 K, from a machine-learned potential, ±2 kJ/mol)

CS(=O)(=O)c1cc(Br)on1

bond,radicals formed,bond dissociation enthalpy (kJ/mol)
C-H,CS(=O)(=O)c1[c]c(Br)on1 + hydrogen atom ([H]),520
C-H,[CH2]S(=O)(=O)c1cc(Br)on1 + hydrogen atom ([H]),440
C-Br,CS(=O)(=O)c1c[c]on1 + bromine atom ([Br]),354
C-S,C[S](=O)=O + Brc1c[c]no1,338
C-S,methyl radical ([CH3]) + O=[S](=O)c1cc(Br)on1,319

CS(=O)(=O)c1cc(C(F)(F)F)no1

bond,radicals formed,bond dissociation enthalpy (kJ/mol)
C-H,CS(=O)(=O)c1[c]c(C(F)(F)F)no1 + hydrogen atom ([H]),521
C-F,CS(=O)(=O)c1cc([C](F)F)no1 + fluorine atom ([F]),501
C-C,CS(=O)(=O)c1c[c]no1 + F[C](F)F,459
C-H,[CH2]S(=O)(=O)c1cc(C(F)(F)F)no1 + hydrogen atom ([H]),439
C-S,C[S](=O)=O + FC(F)(F)c1c[c]on1,344
C-S,methyl radical ([CH3]) + O=[S](=O)c1cc(C(F)(F)F)no1,314